**Proton affinities, calculated (isolated molecules, 298.15 K, ±0.5 kcal/mol)**

CN(C)N1CCN(C(N)=O)CC1

ion formed: atom, proton affinity (kcal/mol)
CN(C)[NH+]1CCN(C(N)=O)CC1: N, 226.7
C[NH+](C)N1CCN(C(N)=O)CC1: N, 226.3
CN(C)N1CCN(C(N)=[OH+])CC1: O, 219.6

CN(C)N1CCN(C2CC2)CC1

CN(C)N1CC[NH+](C2CC2)CC1: N, 230.7
CN(C)[NH+]1CCN(C2CC2)CC1: N, 230.4
C[NH+](C)N1CCN(C2CC2)CC1: N, 228.6

CN(C)N1CCN(C=O)CC1

C[NH+](C)N1CCN(C=O)CC1: N, 221.5
CN(C)[NH+]1CCN(C=O)CC1: N, 221.0
CN(C)N1CCN(C=[OH+])CC1: O, 215.4